Calculated bonds broken and formed (isolated molecules, 298.15 K, bond dissociation enthalpies in kJ/mol, ±2 kJ/mol)

NCC1CCC1=O + chloromethane, CCl → methylamine, CN + O=C1CCC1CCl; broken N-C in NCC1CCC1=O 359.3, C-Cl in chloromethane, CCl 349.7; formed N-C in methylamine, CN 352.4, C-Cl in O=C1CCC1CCl 348.9; ΔH 709.0 - 701.3 = 7.7 kJ/mol